# Calculated bonds broken and formed (gas phase, 298.15 K, bond dissociation enthalpies in kJ/mol, ±2 kJ/mol)

C=CCN(C=O)CF + Cl (hydrogen chloride) -> C=CCN(C=O)CCl + F (hydrogen fluoride); broken C-F in C=CCN(C=O)CF 457.9, Cl-H in Cl (hydrogen chloride) 431.1; formed C-Cl in C=CCN(C=O)CCl 329.0, F-H in F (hydrogen fluoride) 570.3; ΔH 889.0 - 899.3 = -10.3 kJ/mol